Electron affinities of radicals, calculated (isolated molecules, 298.15 K, from a machine-learned potential, ±0.6 kcal/mol):

radical	anion	electron affinity (kcal/mol)
[CH2]C(=O)Nc1cccc(CCN)c1	[CH2-]C(=O)Nc1cccc(CCN)c1	46.1
CC(=O)[N]c1cccc(CCN)c1	CC(=O)[N-]c1cccc(CCN)c1	63.3
CC(=O)Nc1cccc(CC[NH])c1	CC(=O)Nc1cccc(CC[NH-])c1	26.6